## Geometry and vibrations, computed (gas phase, Å, at the energy minimum)

### Nc1ccc([C@@H]2C[C@@H]2c2ccco2)cc1, C13H13NO

Frequencies (harmonic, cm-1): 28, 37, 55, 105, 138, 195, 225, 269, 309, 356, 384, 417, 439, 488, 502, 572, 609, 623, 643, 652, 704, 720, 742, 753, 812, 829, 837, 842, 849, 873, 897, 904, 938, 953, 970, 973, 1027, 1035, 1056, 1079, 1096, 1099, 1115, 1130, 1143, 1169, 1191, 1198, 1217, 1248, 1265, 1302, 1319, 1354, 1386, 1406, 1436, 1463, 1496, 1553, 1563, 1630, 1649, 1657, 1675, 3145, 3148, 3167, 3168, 3169, 3184, 3188, 3239, 3257, 3268, 3290, 3562, 3663
Zero-point energy: 604 kJ/mol
Entropy at 298.15 K (vibrations below 60 cm^-1 counted as 60): 467.1 J/(mol K)
Rotational constants (GHz): 0.964, 0.456, 0.368

28
Nc1ccc([C@@H]2C[C@@H]2c2ccco2)cc1
N -2.3714 2.4979 -2.4140
C -1.9015 1.4511 -1.6131
C -2.3990 1.2596 -0.3249
C -1.9645 0.1872 0.4446
C -1.0303 -0.7225 -0.0434
C -0.5683 -1.8805 0.7714
C -0.2316 -1.7001 2.2221
C 0.8771 -1.9532 1.2412
C 1.8018 -0.8666 0.9090
C 2.0701 0.3474 1.4542
C 3.0477 0.9666 0.6093
C 3.3017 0.0788 -0.3802
O 2.5525 -1.0454 -0.2188
C -0.5412 -0.5265 -1.3360
C -0.9674 0.5406 -2.1120
H -1.7174 2.7946 -3.1193
H -2.7174 3.2861 -1.8922
H -3.1293 1.9519 0.0744
H -2.3595 0.0583 1.4441
H -0.9943 -2.8390 0.5027
H -0.4794 -2.4873 2.9168
H -0.3113 -0.6976 2.6169
H 1.3188 -2.9403 1.2432
H 1.6276 0.7523 2.3467
H 3.4997 1.9350 0.7281
H 3.9603 0.0867 -1.2284
H 0.1982 -1.2105 -1.7316
H -0.5717 0.6755 -3.1107

### Nc1ccc([C@@H]2C[C@H]2c2ccco2)cc1, C13H13NO

Frequencies (harmonic, cm-1): 17, 43, 55, 80, 127, 190, 214, 268, 299, 356, 389, 416, 424, 443, 506, 543, 607, 642, 650, 676, 686, 718, 736, 758, 802, 830, 832, 853, 871, 892, 899, 909, 938, 955, 974, 976, 1004, 1031, 1037, 1074, 1095, 1098, 1107, 1133, 1143, 1182, 1194, 1204, 1235, 1251, 1287, 1303, 1320, 1336, 1353, 1422, 1424, 1463, 1491, 1559, 1564, 1630, 1650, 1657, 1675, 3148, 3152, 3167, 3168, 3184, 3185, 3188, 3243, 3257, 3268, 3293, 3564, 3666
Zero-point energy: 604 kJ/mol
Entropy at 298.15 K (vibrations below 60 cm^-1 counted as 60): 472.7 J/(mol K)
Rotational constants (GHz): 2.039, 0.250, 0.234

28
Nc1ccc([C@@H]2C[C@H]2c2ccco2)cc1
N 0.2307 3.0619 -4.0950
C 0.3699 2.3117 -2.9228
C 1.5323 1.5830 -2.6764
C 1.6393 0.7895 -1.5403
C 0.5962 0.6949 -0.6229
C 0.7030 -0.1383 0.6058
C 1.4123 -1.4568 0.5850
C -0.0918 -1.4239 0.7024
C -0.7484 -1.7953 1.9553
C -1.9430 -2.3784 2.2348
C -2.0250 -2.4690 3.6634
C -0.8772 -1.9348 4.1394
O -0.0826 -1.5171 3.1120
C -0.5646 1.4279 -0.8777
C -0.6815 2.2236 -2.0070
H -0.4175 3.8276 -4.0151
H 1.1046 3.3699 -4.4878
H 2.3551 1.6362 -3.3780
H 2.5533 0.2381 -1.3640
H 0.7712 0.4056 1.5397
H 1.8177 -1.7969 -0.3563
H 1.9652 -1.7443 1.4660
H -0.6503 -1.6976 -0.1811
H -2.6710 -2.7026 1.5129
H -2.8284 -2.8765 4.2506
H -0.4839 -1.7825 5.1268
H -1.3910 1.3685 -0.1809
H -1.5947 2.7756 -2.1890